## Conformers of C#C[C@@]1(C(=O)c2nc(OC)nc3ccncc23)CCCO[C@@H]1CN, computed (gas phase, atoms numbered as in the SMILES, hydrogens last, from a machine-learned potential, ±0.1 kcal/mol)

conformer: shape | relative energy (kcal/mol)
- 1: C2-C3-C4-O5 129°; C3-C4-C6-N7 -52°; N7-C8-O9-C10 -180°; O21-C22-C23-N24 57°; C22-C23-N24-H41 66°; C2 on C3 axial; C4 on C3 equatorial; C23 on C22 axial | 0.00
- 2: C2-C3-C4-O5 -91°; C3-C4-C6-N7 -48°; N7-C8-O9-C10 -180°; O21-C22-C23-N24 69°; C22-C23-N24-H41 -57°; C2 on C3 equatorial; C4 on C3 axial; C23 on C22 equatorial | 2.04
- 3: C2-C3-C4-O5 -150°; C3-C4-C6-N7 46°; N7-C8-O9-C10 -2°; O21-C22-C23-N24 63°; C22-C23-N24-H41 -55°; C2 on C3 equatorial; C4 on C3 axial; C23 on C22 equatorial | 2.62
- 4: C2-C3-C4-O5 138°; C3-C4-C6-N7 -42°; N7-C8-O9-C10 3°; O21-C22-C23-N24 37°; C22-C23-N24-H41 152°; C2 on C3 axial; C4 on C3 equatorial; C23 on C22 axial | 3.54